Computed vibrations (isolated molecules, harmonic):

**CC(=O)/C=C/[C@H]1C[C@H]1c1ccc(N)cc1, C13H15NO**

Harmonic vibrations (cm^-1): 27, 30, 45, 99, 103, 148, 150, 180, 204, 279, 296, 321, 350, 376, 392, 417, 480, 490, 519, 547, 574, 610, 632, 653, 701, 751, 822, 829, 832, 844, 850, 856, 877, 927, 955, 974, 998, 1005, 1016, 1033, 1048, 1069, 1078, 1095, 1131, 1143, 1183, 1196, 1199, 1249, 1274, 1290, 1306, 1320, 1328, 1353, 1394, 1397, 1415, 1463, 1480, 1488, 1495, 1562, 1628, 1657, 1675, 1689, 1730, 3046, 3117, 3142, 3147, 3161, 3163, 3168, 3169, 3171, 3178, 3184, 3187, 3236, 3567, 3670
Zero-point energy: 657.0 kJ/mol
Entropy at 298.15 K (vibrations below 60 cm^-1 counted as 60): 504.1 J/(mol K)
Rotational constants (GHz): 0.828, 0.352, 0.274

**CC(=O)/C=C\[C@H]1C[C@@H]1c1ccc(N)cc1, C13H15NO**

Harmonic vibrations (cm^-1): 25, 29, 42, 71, 106, 122, 160, 170, 229, 272, 290, 317, 343, 378, 394, 418, 465, 490, 496, 551, 614, 638, 650, 692, 717, 740, 776, 819, 831, 840, 850, 898, 901, 948, 959, 966, 986, 994, 1007, 1034, 1045, 1062, 1091, 1114, 1120, 1145, 1170, 1200, 1210, 1214, 1249, 1280, 1303, 1307, 1324, 1357, 1390, 1412, 1463, 1468, 1479, 1485, 1497, 1563, 1629, 1657, 1660, 1674, 1743, 3042, 3111, 3126, 3135, 3139, 3165, 3166, 3169, 3173, 3182, 3185, 3229, 3237, 3564, 3666
Zero-point energy: 656.9 kJ/mol
Entropy at 298.15 K (vibrations below 60 cm^-1 counted as 60): 507.3 J/(mol K)
Rotational constants (GHz): 1.212, 0.282, 0.235

**CC(=O)C[C@H]1C[C@H]1/C=C/B(O)O, C8H13BO3**

Harmonic vibrations (cm^-1): 37, 66, 86, 89, 116, 130, 145, 164, 252, 309, 313, 353, 408, 422, 496, 514, 541, 570, 598, 653, 677, 764, 802, 820, 844, 861, 881, 902, 972, 990, 1025, 1032, 1042, 1054, 1069, 1076, 1133, 1136, 1159, 1220, 1225, 1259, 1274, 1313, 1343, 1366, 1393, 1396, 1416, 1436, 1471, 1473, 1488, 1498, 1689, 1759, 3041, 3043, 3113, 3115, 3128, 3136, 3140, 3163, 3166, 3172, 3235, 3789, 3853
Zero-point energy: 542.0 kJ/mol
Entropy at 298.15 K (vibrations below 60 cm^-1 counted as 60): 473.9 J/(mol K)
Rotational constants (GHz): 1.304, 0.614, 0.484

**CC(=O)C[C@H]1C[C@H]1/C=C\B(O)O, C8H13BO3**

Harmonic vibrations (cm^-1): 36, 62, 80, 101, 108, 128, 158, 176, 269, 299, 345, 353, 392, 446, 458, 485, 584, 609, 633, 680, 731, 745, 778, 825, 831, 846, 867, 885, 958, 996, 1015, 1025, 1038, 1053, 1070, 1109, 1127, 1136, 1163, 1198, 1226, 1254, 1263, 1319, 1349, 1370, 1400, 1422, 1433, 1455, 1466, 1474, 1487, 1503, 1664, 1767, 3028, 3045, 3069, 3115, 3118, 3134, 3149, 3166, 3171, 3180, 3231, 3723, 3852
Zero-point energy: 542.1 kJ/mol
Entropy at 298.15 K (vibrations below 60 cm^-1 counted as 60): 471.8 J/(mol K)
Rotational constants (GHz): 1.204, 0.667, 0.518